# Heats of reaction (calculated, isolated molecules, 298.15 K, ±0.02 to 0.05 eV)

| reaction | heat of reaction (eV) | ΔG (eV) | log10 K |
| --- | --- | --- | --- |
| c1ccc(OCC2NCCC3CCCCNCC32)nc1 + chlorine, ClCl ⇌ Clc1cccnc1OCC1NCCC2CCCCNCC21 + hydrogen chloride, Cl | -1.228 | -1.195 | 20.2 |
| c1ccc(OCC2NCCC3CCCCNCC32)nc1 + chlorine, ClCl ⇌ ClC1CCCNCC2C(COc3ccccn3)NCCC12 + hydrogen chloride, Cl | -1.365 | -1.335 | 22.6 |
| c1ccc(OCC2NCCC3CCCCNCC32)nc1 + chlorine, ClCl ⇌ Clc1cccc(OCC2NCCC3CCCCNCC32)n1 + hydrogen chloride, Cl | -1.177 | -1.148 | 19.4 |
| c1ccc(OCC2NCCC3CCCCNCC32)nc1 + nitric acid, O[N+](=O)[O-] ⇌ O=[N+]([O-])c1cccnc1OCC1NCCC2CCCCNCC21 + water, O | -0.954 | -0.860 | 14.5 |
| c1ccc(OCC2NCCC3CCCCNCC32)nc1 + methane, C ⇌ CC1NCCC2CCCCNCC21 + 2-methoxypyridine, COc1ccccn1 | 0.359 | 0.199 | -3.4 |
| c1ccc(OCC2NCCC3CCCCNCC32)nc1 + chlorine, ClCl ⇌ ClC1CC2CCCCNCC2C(COc2ccccn2)N1 + hydrogen chloride, Cl | -1.467 | -1.442 | 24.4 |
| c1ccc(OCC2NCCC3CCCCNCC32)nc1 + nitric acid, O[N+](=O)[O-] ⇌ O=[N+]([O-])c1ccnc(OCC2NCCC3CCCCNCC32)c1 + water, O | -1.245 | -1.181 | 20.0 |
| O=C(O)N1CCCCC1 + chlorine, ClCl ⇌ O=C(O)N1CCC(Cl)CC1 + hydrogen chloride, Cl | -1.360 | -1.328 | 22.5 |
| O=C(O)N1CCCCC1 + methanol, CO ⇌ COC(=O)N1CCCCC1 + water, O | -0.168 | -0.115 | 1.9 |
| O=C(O)N1CCCCC1 + chlorine, ClCl ⇌ O=C(O)N1CCCCC1Cl + hydrogen chloride, Cl | -1.426 | -1.394 | 23.6 |
| O=C(O)N1CCCCC1 + methylamine, CN ⇌ CNC(=O)N1CCCCC1 + water, O | -0.109 | -0.062 | 1.0 |
| CC1CCCC1S + chlorine, ClCl ⇌ CC1(Cl)CCCC1S + hydrogen chloride, Cl | -1.467 | -1.399 | 23.7 |
| CC1CCCC1S + chlorine, ClCl ⇌ CC1CCCC1(S)Cl + hydrogen chloride, Cl | -1.332 | -1.274 | 21.5 |
| Nc1ccc(C(Br)CC(F)F)cc1 + chlorine, ClCl ⇌ Nc1ccc(C(Br)CC(F)F)c(Cl)c1 + hydrogen chloride, Cl | -1.224 | -1.183 | 20.0 |
| Nc1ccc(C(Br)CC(F)F)cc1 + chlorine, ClCl ⇌ Nc1ccc(C(Br)CC(F)(F)Cl)cc1 + hydrogen chloride, Cl | -1.238 | -1.180 | 19.9 |
| Nc1ccc(C(Br)CC(F)F)cc1 + hydrogen chloride, Cl ⇌ Nc1ccc(C(Cl)CC(F)F)cc1 + hydrogen bromide, Br | 0.097 | 0.094 | -1.6 |
| Nc1ccc(C(Br)CC(F)F)cc1 + ammonia, N ⇌ Nc1ccc(C(N)CC(F)F)cc1 + hydrogen bromide, Br | 0.199 | 0.219 | -3.7 |
| Nc1ccc(C(Br)CC(F)F)cc1 + chlorine, ClCl ⇌ Nc1ccc(C(Br)CC(F)F)cc1Cl + hydrogen chloride, Cl | -1.305 | -1.266 | 21.4 |
| Nc1ccc(C(Br)CC(F)F)cc1 + methane, C ⇌ Cc1ccc(N)cc1 + FC(F)CCBr | 0.232 | 0.093 | -1.6 |
| Nc1ccc(C(Br)CC(F)F)cc1 + nitric acid, O[N+](=O)[O-] ⇌ Nc1ccc(C(Br)CC(F)F)cc1[N+](=O)[O-] + water, O | -1.370 | -1.303 | 22.0 |
| Nc1ccc(C(Br)CC(F)F)cc1 + chlorine, ClCl ⇌ Nc1ccc(C(Br)C(Cl)C(F)F)cc1 + hydrogen chloride, Cl | -1.084 | -1.041 | 17.6 |
| CC(=O)Nc1cocc1S(C)(=O)=O + chlorine, ClCl ⇌ CS(=O)(=O)c1cocc1NC(=O)CCl + hydrogen chloride, Cl | -1.114 | -1.063 | 18.0 |
| CC(=O)Nc1cocc1S(C)(=O)=O + chlorine, ClCl ⇌ CC(=O)Nc1c(S(C)(=O)=O)coc1Cl + hydrogen chloride, Cl | -0.968 | -0.946 | 16.0 |
| CC(=O)Nc1cocc1S(C)(=O)=O + chlorine, ClCl ⇌ CC(=O)Nc1cocc1S(=O)(=O)CCl + hydrogen chloride, Cl | -1.008 | -0.974 | 16.5 |
| CC(=O)Nc1cocc1S(C)(=O)=O + methane, C ⇌ ethane, CC + CS(=O)(=O)c1cocc1NC=O | 0.405 | 0.398 | -6.7 |
| CC(=O)Nc1cocc1S(C)(=O)=O + nitric acid, O[N+](=O)[O-] ⇌ CC(=O)Nc1coc([N+](=O)[O-])c1S(C)(=O)=O + water, O | -0.881 | -0.804 | 13.6 |
| CC(=O)Nc1cocc1S(C)(=O)=O + chlorine, ClCl ⇌ CC(=O)Nc1coc(Cl)c1S(C)(=O)=O + hydrogen chloride, Cl | -1.097 | -1.072 | 18.1 |
| CC(=O)Nc1cocc1S(C)(=O)=O + water, O ⇌ acetic acid, CC(=O)O + CS(=O)(=O)c1cocc1N | 0.192 | 0.123 | -2.1 |
| C=CCC(c1ccccc1)c1cccs1 + hydrogen bromide, Br ⇌ CC(Br)CC(c1ccccc1)c1cccs1 | -0.920 | -0.424 | 7.2 |
| C=CCC(c1ccccc1)c1cccs1 + hydrogen bromide, Br ⇌ BrCCCC(c1ccccc1)c1cccs1 | -0.757 | -0.266 | 4.5 |
| C=CCC(c1ccccc1)c1cccs1 + water, O ⇌ CC(O)CC(c1ccccc1)c1cccs1 | -0.569 | -0.072 | 1.2 |
| C=CCC(c1ccccc1)c1cccs1 + bromine, BrBr ⇌ BrCC(Br)CC(c1ccccc1)c1cccs1 | -1.374 | -0.832 | 14.1 |
| C=CCC(c1ccccc1)c1cccs1 + 1,3-butadiene, C=CC=C ⇌ C1=CCC(CC(c2ccccc2)c2cccs2)CC1 | -1.760 | -1.091 | 18.4 |
| C=CCC(c1ccccc1)c1cccs1 + water, O ⇌ OCCCC(c1ccccc1)c1cccs1 | -0.376 | 0.110 | -1.9 |
| C=CCC(c1ccccc1)c1cccs1 + hydrogen chloride, Cl ⇌ CC(Cl)CC(c1ccccc1)c1cccs1 | -0.835 | -0.348 | 5.9 |
| C=CCC(c1ccccc1)c1cccs1 + methane, C ⇌ ethylene, C=C + CCC(c1ccccc1)c1cccs1 | 0.211 | 0.174 | -2.9 |
| C=Cc1cc(C(C)=O)n[nH]1 + hydrogen, [H][H] ⇌ C=Cc1cc(C(C)O)n[nH]1 | -0.519 | -0.123 | 2.1 |
| C=Cc1cc(C(C)=O)n[nH]1 + bromine, BrBr ⇌ CC(=O)c1cc(C(Br)CBr)[nH]n1 | -1.061 | -0.554 | 9.4 |
| C=Cc1cc(C(C)=O)n[nH]1 + nitric acid, O[N+](=O)[O-] ⇌ C=Cc1[nH]nc(C(C)=O)c1[N+](=O)[O-] + water, O | -0.916 | -0.843 | 14.2 |
| C=Cc1cc(C(C)=O)n[nH]1 + water, O ⇌ CC(=O)c1cc(C(C)O)[nH]n1 | -0.437 | 0.058 | -1.0 |
| C=Cc1cc(C(C)=O)n[nH]1 + hydroxylamine, NO ⇌ C=Cc1cc(C(C)=NO)n[nH]1 + water, O | -0.473 | -0.402 | 6.8 |
| C=Cc1cc(C(C)=O)n[nH]1 + hydrogen bromide, Br ⇌ CC(=O)c1cc(CCBr)[nH]n1 | -0.661 | -0.178 | 3.0 |
| C=Cc1cc(C(C)=O)n[nH]1 + chlorine, ClCl ⇌ C=Cc1[nH]nc(C(C)=O)c1Cl + hydrogen chloride, Cl | -1.052 | -1.026 | 17.3 |
| C=Cc1cc(C(C)=O)n[nH]1 + water, O ⇌ C=Cc1cc(C(C)(O)O)n[nH]1 | -0.093 | 0.425 | -7.2 |
| NCc1nc[nH]n1 + chlorine, ClCl ⇌ NCc1n[nH]c(Cl)n1 + hydrogen chloride, Cl | -1.149 | -1.129 | 19.1 |
| NCc1nc[nH]n1 + chlorine, ClCl ⇌ NC(Cl)c1nc[nH]n1 + hydrogen chloride, Cl | -1.436 | -1.399 | 23.7 |
| NCc1nc[nH]n1 + nitric acid, O[N+](=O)[O-] ⇌ NCc1n[nH]c([N+](=O)[O-])n1 + water, O | -0.969 | -0.911 | 15.4 |